Bond dissociation enthalpies, computed (gas phase, 298.15 K, ±2 kJ/mol)

NCC(=O)NCc1ccc(N)cc1

| bond | radicals formed | bond dissociation enthalpy (kJ/mol) |
| --- | --- | --- |
| C-N | [NH2] + [CH2]C(=O)NCc1ccc(N)cc1 | 352 |
| C-C | [CH2]N + Nc1ccc(CN[C]=O)cc1 | 345 |
| C-N | NC[C]=O + [NH]Cc1ccc(N)cc1 | 412 |
| C-N | [NH]C(=O)CN + [CH2]c1ccc(N)cc1 | 353 |
| C-C | [CH2]NC(=O)CN + Nc1cc[c]cc1 | 404 |
| C-N | NCC(=O)NCc1cc[c]cc1 + [NH2] | 435 |
| N-H | [NH]CC(=O)NCc1ccc(N)cc1 + [H] | 417 |
| C-H | N[CH]C(=O)NCc1ccc(N)cc1 + [H] | 365 |
| N-H | NCC(=O)[N]Cc1ccc(N)cc1 + [H] | 456 |
| C-H | NCC(=O)N[CH]c1ccc(N)cc1 + [H] | 342 |
| C-H | NCC(=O)NCc1[c]cc(N)cc1 + [H] | 470 |
| C-H | NCC(=O)NCc1c[c]c(N)cc1 + [H] | 473 |
| N-H | [NH]c1ccc(CNC(=O)CN)cc1 + [H] | 378 |

NC(CC=O)CCO

| bond | radicals formed | bond dissociation enthalpy (kJ/mol) |
| --- | --- | --- |
| C-N | [NH2] + O=CC[CH]CCO | 355 |
| C-C | N[CH]CCO + [CH2]C=O | 319 |
| C-C | [CH2]C(N)CCO + [CH]=O | 345 |
| C-C | N[CH]CC=O + [CH2]CO | 346 |
| C-C | [CH2]C(N)CC=O + [CH2]O | 364 |
| C-O | [CH2]CC(N)CC=O + [OH] | 393 |
| N-H | [NH]C(CC=O)CCO + [H] | 415 |
| C-H | N[C](CC=O)CCO + [H] | 378 |
| C-H | NC([CH]C=O)CCO + [H] | 387 |
| C-H | NC(C[C]=O)CCO + [H] | 365 |
| C-H | NC([CH]CO)CC=O + [H] | 413 |
| C-H | NC(C[CH]O)CC=O + [H] | 397 |
| O-H | NC(CC=O)CC[O] + [H] | 444 |

C=CC(O)CC(Br)C=C

| bond | radicals formed | bond dissociation enthalpy (kJ/mol) |
| --- | --- | --- |
| C-C | [CH]=C + C=CC(Br)C[CH]O | 409 |
| C-O | C=C[CH]CC(Br)C=C + [OH] | 344 |
| C-C | C=C[CH]O + [CH2]C(Br)C=C | 293 |
| C-C | [CH2]C(O)C=C + C=C[CH]Br | 326 |
| C-Br | C=C[CH]CC(O)C=C + [Br] | 243 |
| C-C | C=CC(O)C[CH]Br + [CH]=C | 420 |
| C-H | [CH]=CC(O)CC(Br)C=C + [H] | 466 |
| C-H | C=[C]C(O)CC(Br)C=C + [H] | 457 |
| C-H | C=C[C](O)CC(Br)C=C + [H] | 339 |
| O-H | C=CC([O])CC(Br)C=C + [H] | 447 |
| C-H | C=CC(O)[CH]C(Br)C=C + [H] | 414 |
| C-H | C=C[C](Br)CC(O)C=C + [H] | 361 |
| C-H | C=[C]C(Br)CC(O)C=C + [H] | 460 |
| C-H | [CH]=CC(Br)CC(O)C=C + [H] | 468 |

CC(=O)NCOC(=O)C(O)C(N)=O

| bond | radicals formed | bond dissociation enthalpy (kJ/mol) |
| --- | --- | --- |
| C-C | [CH3] + NC(=O)C(O)C(=O)OCN[C]=O | 380 |
| C-N | C[C]=O + [NH]COC(=O)C(O)C(N)=O | 416 |
| C-N | CC([NH])=O + [CH2]OC(=O)C(O)C(N)=O | 425 |
| C-O | [CH2]NC(C)=O + NC(=O)C(O)C([O])=O | 376 |
| C-O | CC(=O)NC[O] + NC(=O)C(O)[C]=O | 430 |
| C-C | CC(=O)NCO[C]=O + NC(=O)[CH]O | 335 |
| C-O | CC(=O)NCOC(=O)[CH]C(N)=O + [OH] | 374 |
| C-C | CC(=O)NCOC(=O)[CH]O + N[C]=O | 309 |
| C-N | CC(=O)NCOC(=O)C(O)[C]=O + [NH2] | 438 |
| C-H | [CH2]C(=O)NCOC(=O)C(O)C(N)=O + [H] | 412 |
| N-H | CC(=O)[N]COC(=O)C(O)C(N)=O + [H] | 466 |
| C-H | CC(=O)N[CH]OC(=O)C(O)C(N)=O + [H] | 420 |
| C-H | CC(=O)NCOC(=O)[C](O)C(N)=O + [H] | 340 |
| O-H | CC(=O)NCOC(=O)C([O])C(N)=O + [H] | 466 |
| N-H | CC(=O)NCOC(=O)C(O)C([NH])=O + [H] | 493 |

C#Cc1cnc(SC)cn1

| bond | radicals formed | bond dissociation enthalpy (kJ/mol) |
| --- | --- | --- |
| C-C | [C]#C + CSc1cn[c]cn1 | 564 |
| C-S | C#Cc1cn[c]cn1 + C[S] | 357 |
| C-S | C#Cc1cnc([S])cn1 + [CH3] | 307 |
| C-H | [C]#Cc1cnc(SC)cn1 + [H] | 549 |
| C-H | C#Cc1[c]nc(SC)cn1 + [H] | 454 |
| C-H | C#Cc1cnc(S[CH2])cn1 + [H] | 397 |
| C-H | C#Cc1cnc(SC)[c]n1 + [H] | 447 |

BCF

| bond | radicals formed | bond dissociation enthalpy (kJ/mol) |
| --- | --- | --- |
| C-B | [BH2] + [CH2]F | 429 |
| C-F | B[CH2] + [F] | 423 |
| B-H | [BH]CF + [H] | 440 |
| C-H | B[CH]F + [H] | 354 |

COC=CC=NCCl

| bond | radicals formed | bond dissociation enthalpy (kJ/mol) |
| --- | --- | --- |
| C-O | [CH3] + [O]C=CC=NCCl | 258 |
| C-O | C[O] + [CH]=CC=NCCl | 438 |
| C-C | [CH]=COC + [CH]=NCCl | 458 |
| C-N | COC=CC=[N] + [CH2]Cl | 314 |
| C-Cl | [CH2]N=CC=COC + [Cl] | 284 |
| C-H | [CH2]OC=CC=NCCl + [H] | 417 |
| C-H | CO[C]=CC=NCCl + [H] | 464 |
| C-H | COC=[C]C=NCCl + [H] | 460 |
| C-H | COC=C[C]=NCCl + [H] | 412 |
| C-H | COC=CC=N[CH]Cl + [H] | 339 |